Tautomers (calculated, isolated molecules, 298.15 K, machine-learned potential, ±0.4 kcal/mol):

tautomer A: tautomer B, ΔH (A to B) (kcal/mol), ΔG (A to B) (kcal/mol), B at equilibrium (%)
- C=CCNC=CC1CO1: C=CCN=CCC1CO1, -2.0, -2.6, 99
- C=CCNC=CC=O: C=CCN=CCC=O, 9.3, 8.2, <1
- C=CCNC=CC=O: C=CCN=CC=CO, 4.5, 4.9, <1
- C=CCNC=CCC#N: C=CCN=CCCC#N, -4.1, -4.5, >99